Reaction enthalpies from bond strengths (computed, gas phase, 298.15 K, bond dissociation enthalpies in kcal/mol, machine-learned potential, ±0.5 kcal/mol):

CCCOC(=O)C(N)F + OO -> CCCOC(=O)C(O)F + NO
Broken: C-N in CCCOC(=O)C(N)F 88.8, O-O in OO 50.1
Formed: C-O in CCCOC(=O)C(O)F 98.0, N-O in NO 63.6
ΔH = 138.9 - 161.6 = -22.7 kcal/mol

O=CCC#CC[N+](=O)[O-] + OO -> O=CO + O=[N+]([O-])CC#CCO
Broken: C-C in O=CCC#CC[N+](=O)[O-] 70.9, O-O in OO 50.1
Formed: C-O in O=CO 109.2, C-O in O=[N+]([O-])CC#CCO 81.0
ΔH = 121.0 - 190.2 = -69.2 kcal/mol